A distorted molecule: computed positions (Å), relaxed positions (Å), forces (meV/Å, ±9) and work on the way back, half of force times distance (meV); atoms in the order of the SMILES, hydrogens last

## NCCO[SiH3]

{"atoms": ["N", "C", "C", "O", "Si", "H", "H", "H", "H", "H", "H", "H", "H", "H"],
 "positions": [[-0.87, 0.842, -0.208], [-1.308, -0.449, -0.024], [-0.18, -0.908, 0.874], [1.05, -0.952, 0.188], [1.864, 0.338, -0.42], [-1.578, 1.174, -1.262], [-1.256, 1.578, 0.283], [-1.328, -1.085, -0.909], [-2.261, -0.572, 0.502], [-0.381, -1.911, 1.25], [-0.105, -0.234, 1.735], [3.277, -0.093, -0.406], [1.519, 0.672, -1.811], [1.721, 1.524, 0.449]],
 "relaxed_positions": [[-1.033, 0.919, -0.451], [-1.308, -0.449, -0.024], [-0.18, -0.908, 0.874], [1.05, -0.952, 0.188], [1.864, 0.338, -0.42], [-1.578, 1.174, -1.262], [-1.256, 1.578, 0.283], [-1.328, -1.085, -0.909], [-2.261, -0.572, 0.502], [-0.381, -1.911, 1.25], [-0.105, -0.234, 1.735], [3.277, -0.093, -0.406], [1.519, 0.672, -1.811], [1.721, 1.524, 0.449]],
 "forces": [[-2075.0, 3291.0, -8572.0], [-16.0, -2454.0, 2424.0], [29.0, -1597.0, 609.0], [-62.0, -98.0, 12.0], [-121.0, 118.0, 136.0], [2971.0, -763.0, 3267.0], [-1014.0, 1200.0, 2352.0], [136.0, 427.0, -168.0], [-63.0, -4.0, -58.0], [188.0, -100.0, 110.0], [-69.0, 1.0, -51.0], [3.0, -31.0, -23.0], [-25.0, 8.0, -26.0], [117.0, 4.0, -11.0]],
 "work": [[1337.0], [0.0], [0.0], [0.0], [0.0], [0.0], [0.0], [0.0], [0.0], [0.0], [0.0], [0.0], [0.0], [0.0]]}

Sum of the work: 1337 meV. Energy above the relaxed shape: 1760 meV